## Calculated isomers of C9H9BF3NO2 (isolated molecules, 298.15 K, machine-learned potential, ±0.3 kcal/mol)

isomer	relative enthalpy (kcal/mol)
OB(O)C/N=C\c1ccc(C(F)(F)F)cc1	5.9
OB(O)C/N=C/c1ccc(C(F)(F)F)cc1	0.0